## Computed conformers (isolated molecules, atoms numbered as in the SMILES, hydrogens last, ±0.1 kcal/mol)

### ON[C@H]1CC[C@H]2CCC[C@H]2C1

conformer: shape | energy above the lowest (kcal/mol)
1: H12-O1-N2-C3 124°; O1-N2-C3-C4 165°; N2 on C3 equatorial; C7 on C6 axial; C9 on C10 equatorial | 0.00
2: H12-O1-N2-C3 125°; O1-N2-C3-C4 55°; N2 on C3 equatorial; C7 on C6 axial; C9 on C10 equatorial | 0.47
3: H12-O1-N2-C3 124°; O1-N2-C3-C4 -71°; N2 on C3 equatorial; C7 on C6 axial; C9 on C10 equatorial | 0.85
4: H12-O1-N2-C3 -126°; O1-N2-C3-C4 77° | 2.48

### ON[C@H]1CC[C@@H]2CCC[C@H]2C1

1: H12-O1-N2-C3 -124°; O1-N2-C3-C4 74°; N2 on C3 equatorial; C7 on C6 equatorial; C9 on C10 equatorial | 0.00
2: H12-O1-N2-C3 123°; O1-N2-C3-C4 165°; N2 on C3 equatorial; C7 on C6 equatorial; C9 on C10 equatorial | 0.08
3: H12-O1-N2-C3 -124°; O1-N2-C3-C4 -55°; N2 on C3 equatorial; C7 on C6 equatorial; C9 on C10 equatorial | 0.83
4: H12-O1-N2-C3 124°; O1-N2-C3-C4 -72°; N2 on C3 equatorial; C7 on C6 equatorial; C9 on C10 equatorial | 0.84
5: H12-O1-N2-C3 -52°; O1-N2-C3-C4 169°; N2 on C3 equatorial; C7 on C6 equatorial; C9 on C10 equatorial | 3.57

### ON[C@H]1CC[C@H]2CCC[C@H]2N1

1: H12-O1-N2-C3 125°; O1-N2-C3-C4 58°; N2 on C3 equatorial; C7 on C6 axial; C9 on C10 equatorial | 0.00
2: H12-O1-N2-C3 128°; O1-N2-C3-C4 171°; N2 on C3 equatorial; C7 on C6 axial; C9 on C10 equatorial | 0.24
3: H12-O1-N2-C3 123°; O1-N2-C3-C4 -69°; N2 on C3 equatorial; C7 on C6 axial; C9 on C10 equatorial | 0.32
4: H12-O1-N2-C3 -37°; O1-N2-C3-C4 -68°; N2 on C3 equatorial; C7 on C6 axial; C9 on C10 equatorial; hydrogen bond O1-H···N11 2.13 Å | 1.27

### ON[C@H]1CC[C@@H]2CCC[C@@H]2N1

1: H12-O1-N2-C3 -124°; O1-N2-C3-C4 -174°; N2 on C3 axial; C7 on C6 axial; C9 on C10 equatorial | 0.00
2: H12-O1-N2-C3 -124°; O1-N2-C3-C4 -179°; N2 on C3 equatorial; C7 on C6 equatorial; C9 on C10 axial | 0.73
3: H12-O1-N2-C3 -124°; O1-N2-C3-C4 75°; N2 on C3 axial; C7 on C6 axial; C9 on C10 equatorial | 1.53
4: H12-O1-N2-C3 -123°; O1-N2-C3-C4 -175° | 1.76
5: H12-O1-N2-C3 124°; O1-N2-C3-C4 57°; N2 on C3 equatorial; C7 on C6 equatorial; C9 on C10 axial | 2.36

### ON[C@H]1CC[C@H]2CCCCC[C@H]21

1: H13-O1-N2-C3 -127°; O1-N2-C3-C4 -171° | 0.00
2: H13-O1-N2-C3 -124°; O1-N2-C3-C4 75° | 0.62
3: H13-O1-N2-C3 -122°; O1-N2-C3-C4 169° | 0.84
4: H13-O1-N2-C3 -126°; O1-N2-C3-C4 -173° | 1.40
5: H13-O1-N2-C3 -124°; O1-N2-C3-C4 71° | 1.72

### ON[C@H]1CC[C@H]2CCCCC[C@@H]21

1: H13-O1-N2-C3 -123°; O1-N2-C3-C4 74° | 0.00
2: H13-O1-N2-C3 124°; O1-N2-C3-C4 -70° | 0.21
3: H13-O1-N2-C3 -125°; O1-N2-C3-C4 -50° | 0.55
4: H13-O1-N2-C3 125°; O1-N2-C3-C4 161° | 0.78
5: H13-O1-N2-C3 -126°; O1-N2-C3-C4 -179° | 1.19